**Conformers, computed (isolated molecules, atoms numbered as in the SMILES, hydrogens last, machine-learned potential, ±0.4 kJ/mol)**

COC(=O)N(C(=O)O)C(C)C:

conformer: shape, relative energy (kJ/mol)
- 1: C1-O2-C3-O4 0°; O2-C3-N5-C6 180°; C3-N5-C6-O7 -180°; N5-C6-O8-H15 0°; C3-N5-C9-C10 -117°; hydrogen bond O8-H···O4 1.61 Å, 0.0
- 2: C1-O2-C3-O4 -1°; O2-C3-N5-C6 -4°; C3-N5-C6-O7 -177°; N5-C6-O8-H15 0°; C3-N5-C9-C10 -119°, 19.1
- 3: C1-O2-C3-O4 7°; O2-C3-N5-C6 39°; C3-N5-C6-O7 -178°; N5-C6-O8-H15 179°; C3-N5-C9-C10 -79°, 23.3
- 4: C1-O2-C3-O4 4°; O2-C3-N5-C6 17°; C3-N5-C6-O7 -161°; N5-C6-O8-H15 179°; C3-N5-C9-C10 -129°, 24.3
- 5: C1-O2-C3-O4 3°; O2-C3-N5-C6 -152°; C3-N5-C6-O7 -172°; N5-C6-O8-H15 179°; C3-N5-C9-C10 -82°, 27.8

COC(=O)N(C(=O)O)C(F)(F)F:

- 1: C1-O2-C3-O4 -4°; O2-C3-N5-C6 149°; C3-N5-C6-O7 -152°; N5-C6-O8-H16 -7°; C3-N5-C9-F10 -39°; hydrogen bond O8-H···O4 1.68 Å, 0.0
- 2: C1-O2-C3-O4 7°; O2-C3-N5-C6 70°; C3-N5-C6-O7 168°; N5-C6-O8-H16 179°; C3-N5-C9-F10 27°, 14.2
- 3: C1-O2-C3-O4 1°; O2-C3-N5-C6 172°; C3-N5-C6-O7 -116°; N5-C6-O8-H16 -174°; C3-N5-C9-F10 180°, 16.6
- 4: C1-O2-C3-O4 5°; O2-C3-N5-C6 43°; C3-N5-C6-O7 143°; N5-C6-O8-H16 3°; C3-N5-C9-F10 -80°, 18.2
- 5: C1-O2-C3-O4 -9°; O2-C3-N5-C6 -66°; C3-N5-C6-O7 -2°; N5-C6-O8-H16 -7°; C3-N5-C9-F10 -156°, 27.9